**Tautomeric equilibria (computed, gas phase, 298.15 K, from a machine-learned potential, ±2 kJ/mol)**

tautomer A,tautomer B,ΔH (A to B) (kJ/mol),ΔG (A to B) (kJ/mol),B at equilibrium (%)
C=C(O)Nc1ccc2ccccc2c1,CC(=O)Nc1ccc2ccccc2c1,-101.1,-104.3,>99
CC(O)=Nc1ccc2ccccc2c1,CC(=O)Nc1ccc2ccccc2c1,-43.2,-45.7,>99
CC(O)=NCC(C)C[N+](=O)[O-],CC(=O)NCC(C)C[N+](=O)[O-],-54.1,-56.6,>99
C=C(O)NCC(C)C[N+](=O)[O-],CC(=O)NCC(C)C[N+](=O)[O-],-111.1,-117.5,>99
C=C(O)NCC(C)C=[N+]([O-])O,CC(=O)NCC(C)C[N+](=O)[O-],-155.4,-157.3,>99
CC(O)=NCC(C)C=[N+]([O-])O,CC(=O)NCC(C)C[N+](=O)[O-],-98.3,-103.8,>99
FC(F)(F)Oc1cnc[nH]1,FC(F)(F)Oc1c[nH]cn1,-13.0,-12.0,>99
OC(=CCl)N=C1C=CCC(S)=C1,O=C(CCl)Nc1cccc(S)c1,-177.6,-178.5,>99
OC(=CCl)Nc1cccc(S)c1,O=C(CCl)Nc1cccc(S)c1,-97.2,-97.0,>99
OC(CCl)=NC1=CC(=S)CC=C1,O=C(CCl)Nc1cccc(S)c1,-151.4,-152.0,>99
OC(=CCl)NC1=CC(=S)CC=C1,O=C(CCl)Nc1cccc(S)c1,-182.3,-182.5,>99